Conformers of CO[C@@H](N)Cc1ccncc1 (calculated, gas phase, atoms numbered as in the SMILES, hydrogens last, ±0.004 eV):

conformer  shape                                                                    energy above the lowest (eV)
1          C1-O2-C3-N4 66°; O2-C3-N4-H16 -66°; O2-C3-C5-C6 -68°; C3-C5-C6-C7 82°    0.000
2          C1-O2-C3-N4 162°; O2-C3-N4-H16 62°; O2-C3-C5-C6 -67°; C3-C5-C6-C7 -98°   0.029
3          C1-O2-C3-N4 66°; O2-C3-N4-H16 75°; O2-C3-C5-C6 177°; C3-C5-C6-C7 -74°    0.062
4          C1-O2-C3-N4 114°; O2-C3-N4-H16 -61°; O2-C3-C5-C6 62°; C3-C5-C6-C7 91°    0.066
5          C1-O2-C3-N4 159°; O2-C3-N4-H16 -61°; O2-C3-C5-C6 165°; C3-C5-C6-C7 -97°  0.067